Computed enthalpies of homolysis (gas phase, 298.15 K, ±0.6 kcal/mol)

**CC(=O)Nc1c[nH]c2cc(C#N)ccc12**

| bond | radicals formed | enthalpy of homolysis (kcal/mol) |
| --- | --- | --- |
| C-C | [CH3] + N#Cc1ccc2c(N[C]=O)c[nH]c2c1 | 89.6 |
| C-N | C[C]=O + N#Cc1ccc2c([NH])c[nH]c2c1 | 80.3 |
| C-N | CC([NH])=O + N#Cc1ccc2[c]c[nH]c2c1 | 116.4 |
| C-C | CC(=O)Nc1c[nH]c2c[c]ccc12 + [C]#N | 135.1 |
| C-H | [CH2]C(=O)Nc1c[nH]c2cc(C#N)ccc12 + [H] | 97.6 |
| N-H | CC(=O)[N]c1c[nH]c2cc(C#N)ccc12 + [H] | 90.2 |
| C-H | CC(=O)Nc1[c][nH]c2cc(C#N)ccc12 + [H] | 120.1 |
| N-H | CC(=O)NC1=C[N]c2cc(C#N)ccc21 + [H] | 87.2 |
| C-H | CC(=O)Nc1c[nH]c2[c]c(C#N)ccc12 + [H] | 115.4 |
| C-H | CC(=O)Nc1c[nH]c2cc(C#N)[c]cc12 + [H] | 115.0 |
| C-H | CC(=O)Nc1c[nH]c2cc(C#N)c[c]c12 + [H] | 113.0 |

**C#Cc1cccc(NC(=O)Nc2cc(F)c(C=O)nc2CC)c1**

| bond | radicals formed | enthalpy of homolysis (kcal/mol) |
| --- | --- | --- |
| C-C | [C]#C + CCc1nc(C=O)c(F)cc1NC(=O)Nc1c[c]ccc1 | 139.9 |
| C-N | C#Cc1c[c]ccc1 + CCc1nc(C=O)c(F)cc1NC([NH])=O | 106.2 |
| C-N | C#Cc1cccc([NH])c1 + CCc1nc(C=O)c(F)cc1N[C]=O | 83.7 |
| C-N | C#Cc1cccc(N[C]=O)c1 + CCc1nc(C=O)c(F)cc1[NH] | 82.2 |
| C-N | C#Cc1cccc(NC([NH])=O)c1 + CCc1[c]cc(F)c(C=O)n1 | 106.0 |
| C-F | C#Cc1cccc(NC(=O)Nc2c[c]c(C=O)nc2CC)c1 + [F] | 123.8 |
| C-C | C#Cc1cccc(NC(=O)Nc2cc(F)[c]nc2CC)c1 + [CH]=O | 93.2 |
| C-C | C#Cc1cccc(NC(=O)Nc2[c]nc(C=O)c(F)c2)c1 + [CH2]C | 99.8 |
| C-C | C#Cc1cccc(NC(=O)Nc2cc(F)c(C=O)nc2[CH2])c1 + [CH3] | 79.8 |
| C-H | [C]#Cc1cccc(NC(=O)Nc2cc(F)c(C=O)nc2CC)c1 + [H] | 131.9 |
| C-H | C#Cc1[c]ccc(NC(=O)Nc2cc(F)c(C=O)nc2CC)c1 + [H] | 114.8 |
| C-H | C#Cc1c[c]cc(NC(=O)Nc2cc(F)c(C=O)nc2CC)c1 + [H] | 113.2 |
| C-H | C#Cc1cc[c]c(NC(=O)Nc2cc(F)c(C=O)nc2CC)c1 + [H] | 112.4 |
| N-H | C#Cc1cccc([N]C(=O)Nc2cc(F)c(C=O)nc2CC)c1 + [H] | 92.6 |
| N-H | C#Cc1cccc(NC(=O)[N]c2cc(F)c(C=O)nc2CC)c1 + [H] | 92.6 |
| C-H | C#Cc1cccc(NC(=O)Nc2[c]c(F)c(C=O)nc2CC)c1 + [H] | 115.8 |
| C-H | C#Cc1cccc(NC(=O)Nc2cc(F)c([C]=O)nc2CC)c1 + [H] | 91.8 |
| C-H | C#Cc1cccc(NC(=O)Nc2cc(F)c(C=O)nc2[CH]C)c1 + [H] | 89.0 |
| C-H | C#Cc1cccc(NC(=O)Nc2cc(F)c(C=O)nc2C[CH2])c1 + [H] | 100.5 |
| C-H | C#Cc1[c]c(NC(=O)Nc2cc(F)c(C=O)nc2CC)ccc1 + [H] | 112.3 |

**CC(C[N+](=O)[O-])OS(=O)(=O)O**

| bond | radicals formed | enthalpy of homolysis (kcal/mol) |
| --- | --- | --- |
| C-C | [CH3] + O=[N+]([O-])C[CH]OS(=O)(=O)O | 91.5 |
| C-C | C[CH]OS(=O)(=O)O + [CH2][N+](=O)[O-] | 90.5 |
| C-O | C[CH]C[N+](=O)[O-] + [O]S(=O)(=O)O | 90.5 |
| O-S | CC([O])C[N+](=O)[O-] + O=[S](=O)O | 86.3 |
| O-S | CC(C[N+](=O)[O-])O[S](=O)=O + [OH] | 94.2 |
| C-H | [CH2]C(C[N+](=O)[O-])OS(=O)(=O)O + [H] | 103.8 |
| C-H | C[C](C[N+](=O)[O-])OS(=O)(=O)O + [H] | 97.4 |
| C-H | CC([CH][N+](=O)[O-])OS(=O)(=O)O + [H] | 99.1 |
| O-H | CC(C[N+](=O)[O-])OS([O])(=O)=O + [H] | 111.6 |
| C-N | [CH2]C(C)OS(=O)(=O)O + O=[N+][O-] | 61.5 |

**C=Cc1cnc2ncncc2c1C(C)C**

| bond | radicals formed | enthalpy of homolysis (kcal/mol) |
| --- | --- | --- |
| C-C | [CH]=C + CC(C)c1[c]cnc2ncncc12 | 112.0 |
| C-C | C=Cc1[c]c2cncnc2nc1 + C[CH]C | 96.5 |
| C-C | C=Cc1cnc2ncncc2c1[CH]C + [CH3] | 75.5 |
| C-H | [CH]=Cc1cnc2ncncc2c1C(C)C + [H] | 111.4 |
| C-H | C=[C]c1cnc2ncncc2c1C(C)C + [H] | 99.5 |
| C-H | C=Cc1[c]nc2ncncc2c1C(C)C + [H] | 104.7 |
| C-H | C=Cc1cnc2n[c]ncc2c1C(C)C + [H] | 108.7 |
| C-H | C=Cc1cnc2ncn[c]c2c1C(C)C + [H] | 102.0 |
| C-H | C=Cc1cnc2ncncc2c1[C](C)C + [H] | 87.9 |
| C-H | [CH2]C(C)c1c(C=C)cnc2ncncc12 + [H] | 99.9 |

**COC(=O)c1nc(C=O)cs1**

| bond | radicals formed | enthalpy of homolysis (kcal/mol) |
| --- | --- | --- |
| C-O | [CH3] + [O]C(=O)c1nc(C=O)cs1 | 90.2 |
| C-O | C[O] + O=[C]c1nc(C=O)cs1 | 100.5 |
| C-C | CO[C]=O + O=Cc1cs[c]n1 | 104.0 |
| C-C | COC(=O)c1n[c]cs1 + [CH]=O | 100.3 |
| C-H | [CH2]OC(=O)c1nc(C=O)cs1 + [H] | 99.7 |
| C-H | COC(=O)c1nc([C]=O)cs1 + [H] | 92.7 |
| C-H | COC(=O)c1nc(C=O)[c]s1 + [H] | 120.1 |

**CN(C)c1cscc1O**

| bond | radicals formed | enthalpy of homolysis (kcal/mol) |
| --- | --- | --- |
| C-N | [CH3] + C[N]c1cscc1O | 64.0 |
| C-N | C[N]C + Oc1[c]csc1 | 98.7 |
| C-O | CN(C)c1[c]csc1 + [OH] | 111.4 |
| C-H | [CH2]N(C)c1cscc1O + [H] | 92.5 |
| C-H | CN(C)c1[c]scc1O + [H] | 117.8 |
| C-H | CN(C)c1cs[c]c1O + [H] | 119.3 |
| O-H | CN(C)c1cscc1[O] + [H] | 80.5 |